Conformers (calculated, gas phase, atoms numbered as in the SMILES, hydrogens last, machine-learned potential, ±0.004 eV)

**C=CCC[SiH2]C#CC**

conformer	shape	ΔE (eV)
1	C1-C2-C3-C4 -119°; C2-C3-C4-Si5 -180°; C3-C4-Si5-C6 60°	0.000
2	C1-C2-C3-C4 -119°; C2-C3-C4-Si5 -179°; C3-C4-Si5-C6 60°	0.000
3	C1-C2-C3-C4 1°; C2-C3-C4-Si5 180°; C3-C4-Si5-C6 59°	0.001
4	C1-C2-C3-C4 -119°; C2-C3-C4-Si5 -179°; C3-C4-Si5-C6 -59°	0.002
5	C1-C2-C3-C4 -119°; C2-C3-C4-Si5 -178°; C3-C4-Si5-C6 -59°	0.002

**CC(=O)Oc1nc(C2CC2)cs1**

conformer	shape	ΔE (eV)
1	C1-C2-O4-C5 177°; C2-O4-C5-N6 -85°; N6-C7-C8-C9 34°	0.000
2	C1-C2-O4-C5 174°; C2-O4-C5-N6 -86°; N6-C7-C8-C9 165°	0.079
3	C1-C2-O4-C5 176°; C2-O4-C5-N6 -86°; N6-C7-C8-C9 -90°	0.083
4	C1-C2-O4-C5 -176°; C2-O4-C5-N6 87°; N6-C7-C8-C9 -143°	0.095
5	C1-C2-O4-C5 13°; C2-O4-C5-N6 57°; N6-C7-C8-C9 34°	0.102

**O=[N+]([O-])C/C=C\c1cccc(C2CC2)c1**

conformer	shape	ΔE (eV)
1	O1-N2-C4-C5 -108°; N2-C4-C5-C6 110°; C5-C6-C7-C8 139°; C10-C11-C12-C13 -148°	0.000
2	O1-N2-C4-C5 109°; N2-C4-C5-C6 -111°; C5-C6-C7-C8 -140°; C10-C11-C12-C13 -119°	0.079
3	O1-N2-C4-C5 -79°; N2-C4-C5-C6 -113°; C5-C6-C7-C8 43°; C10-C11-C12-C13 -125°	0.084